Enthalpies of isomers, computed (gas phase, 298.15 K):

**C15H20N6O3 (±4 kJ/mol)**

| isomer | enthalpy above the lowest of these (kJ/mol) |
| --- | --- |
| O=C[C@H]1CCC[C@H](/C=N/[C@@]2(NC(=O)c3cnncn3)COCN2)C1 | 0 |
| CNc1[nH]c(/C=N\O)nc1NCC(=O)c1cccc(N)c1CCO | 6 |
| CC(C)(C)[C@H]1c2ncc(OC(=O)n3nccn3)nc2CC[C@@H]1NO | 53 |
| O=C(ONc1ncno1)c1c[nH]c(CN[C@H]2C[C@@H]3CCCC[C@@H]32)n1 | 119 |

**C6H11NO2 (±1.7 kJ/mol)**

| isomer | enthalpy above the lowest of these (kJ/mol) |
| --- | --- |
| CO/C(C)=C\NC(C)=O | 0 |
| COC(=O)/C(C)=C/CN | 3 |
| COC(CCC#N)OC | 59 |

**C12H14BN5O2 (±1.3 kJ/mol)**

| isomer | enthalpy above the lowest of these (kJ/mol) |
| --- | --- |
| C[C@H](C/N=C/c1cncc(B(O)O)n1)c1ccnnc1 | 0 |
| C[C@H](C/N=C\c1cncc(B(O)O)n1)c1ccnnc1 | 12 |

**C12H21ClFN3O2Si (±1.3 kJ/mol)**

| isomer | enthalpy above the lowest of these (kJ/mol) |
| --- | --- |
| C[Si](C)(C)[C@]1([C@H](O)c2nc(Cl)no2)C[C@H](F)CC[C@@H]1N | 0 |
| C[Si](C)(C)[C@]1([C@H](O)c2nc(Cl)no2)C[C@@H](F)CC[C@@H]1N | 2 |
| C[Si](C)(C)[C@]1([C@@H](O)c2nc(Cl)no2)C[C@@H](F)CC[C@H]1N | 11 |

**C6H12FNO (±0.8 kJ/mol)**

| isomer | enthalpy above the lowest of these (kJ/mol) |
| --- | --- |
| CC/N=C(\CCF)OC | 0 |
| CC/N=C(/CCF)OC | 13 |

**C20H29NO (±1.3 kJ/mol)**

| isomer | enthalpy above the lowest of these (kJ/mol) |
| --- | --- |
| C=C[C@H]1CCC[C@H]([C@H](O)C2CCCC2)[C@@H]1Cc1cccnc1 | 0 |
| C=C[C@H]1CCC[C@H]([C@@H](O)C2CCCC2)[C@@H]1Cc1cccnc1 | 1 |
| C=C[C@H]1CCC[C@H]([C@@H](O)C2CCCC2)[C@H]1Cc1cccnc1 | 3 |
| C=C[C@H]1CCC[C@@H]([C@H](O)C2CCCC2)[C@H]1Cc1cccnc1 | 12 |

**C11H14FN (±1 kJ/mol)**

| isomer | enthalpy above the lowest of these (kJ/mol) |
| --- | --- |
| CN(/C=C/CF)Cc1ccccc1 | 0 |
| CN(/C=C\CF)Cc1ccccc1 | 16 |

**C12H15N5O4 (±1.3 kJ/mol)**

| isomer | enthalpy above the lowest of these (kJ/mol) |
| --- | --- |
| C[C@H]1c2[nH]c([N+](=O)[O-])c(C(=O)O)c2[C@](N)(C#N)C[C@H]1CN | 0 |
| C[C@H]1c2[nH]c([N+](=O)[O-])c(C(=O)O)c2[C@](N)(C#N)C[C@@H]1CN | 1 |
| C[C@H]1c2[nH]c([N+](=O)[O-])c(C(=O)O)c2[C@@](N)(C#N)C[C@@H]1CN | 3 |
| C[C@H]1c2[nH]c([N+](=O)[O-])c(C(=O)O)c2[C@@](N)(C#N)C[C@H]1CN | 4 |